# Reaction energies (computed, isolated molecules, 298.15 K, from a machine-learned potential, ±3 kJ/mol)

| reaction | ΔH (kJ/mol) | Gibbs energy of reaction (kJ/mol) | log10 K |
| --- | --- | --- | --- |
| CC(C)N1CCOC([N+](=O)[O-])C1 + 3 hydrogen, [H][H] = CC(C)N1CCOC(N)C1 + 2 water, O | -454.8 | -441.1 | 77.3 |
| CC(C)N1CCOC([N+](=O)[O-])C1 + chlorine, ClCl = CC(C)N1CCOC(Cl)([N+](=O)[O-])C1 + hydrogen chloride, Cl | -113.0 | -109.7 | 19.2 |
| CC(C)N1CCOC([N+](=O)[O-])C1 + methane, C = ethane, CC + CCN1CCOC([N+](=O)[O-])C1 | 16.3 | 11.3 | -2.0 |
| CC(C)N1CCOC([N+](=O)[O-])C1 + chlorine, ClCl = CC(C)N1CCOC([N+](=O)[O-])C1Cl + hydrogen chloride, Cl | -122.5 | -119.3 | 20.9 |
| CC(C)N1CCOCC1 + methane, C = ethane, CC + CCN1CCOCC1 | 13.9 | 9.6 | -1.7 |
| CC(C)N1CCOCC1 + chlorine, ClCl = CC(C)N1CCOCC1Cl + hydrogen chloride, Cl | -147.1 | -143.9 | 25.2 |
| CC(C)N1CCOCC1 + chlorine, ClCl = CC(CCl)N1CCOCC1 + hydrogen chloride, Cl | -118.1 | -116.4 | 20.4 |
| CC1CN(Br)CCO1 + chlorine, ClCl = ClCC1CN(Br)CCO1 + hydrogen chloride, Cl | -108.5 | -107.0 | 18.7 |
| CC1CN(Br)CCO1 + chlorine, ClCl = CC1(Cl)CN(Br)CCO1 + hydrogen chloride, Cl | -137.4 | -133.6 | 23.4 |
| CC1CN(C(=O)O)CCO1 + chlorine, ClCl = O=C(O)N1CCOC(CCl)C1 + hydrogen chloride, Cl | -112.7 | -110.9 | 19.4 |
| CC1CN(C(=O)O)CCO1 + methylamine, CN = CNC(=O)N1CCOC(C)C1 + water, O | -11.3 | -8.0 | 1.4 |
| CC1CN(C(=O)O)CCO1 + chlorine, ClCl = CC1CN(C(=O)O)C(Cl)CO1 + hydrogen chloride, Cl | -130.9 | -127.8 | 22.4 |
| CC1CN(C(=O)O)CCO1 + methanol, CO = COC(=O)N1CCOC(C)C1 + water, O | -17.0 | -12.1 | 2.1 |